**Bond dissociation enthalpies, calculated (isolated molecules, 298.15 K, some bonds left out, ±0.5 kcal/mol)**

C=CC1CCCC(N)N1

| bond | radicals formed | bond dissociation enthalpy (kcal/mol) |
| --- | --- | --- |
| C-H | C=C[C]1CCCC(N)N1 + hydrogen atom ([H]) | 77.9 |
| C-N | C=CC1CCC[CH]N1 + amino radical ([NH2]) | 83.0 |
| C-H | C=CC1CCC[C](N)N1 + hydrogen atom ([H]) | 90.8 |
| C-C | vinyl radical ([CH]=C) + NC1CCC[CH]N1 | 93.9 |
| N-H | C=CC1CCCC(N)[N]1 + hydrogen atom ([H]) | 95.5 |
| C-H | C=CC1C[CH]CC(N)N1 + hydrogen atom ([H]) | 98.8 |
| C-H | C=CC1[CH]CCC(N)N1 + hydrogen atom ([H]) | 100.8 |
| C-H | C=CC1CC[CH]C(N)N1 + hydrogen atom ([H]) | 101.1 |
| N-H | C=CC1CCCC([NH])N1 + hydrogen atom ([H]) | 101.6 |
| C-H | C=[C]C1CCCC(N)N1 + hydrogen atom ([H]) | 109.2 |
| C-H | [CH]=CC1CCCC(N)N1 + hydrogen atom ([H]) | 111.5 |

CN(C)C1CCSO1

| bond | radicals formed | bond dissociation enthalpy (kcal/mol) |
| --- | --- | --- |
| C-N | methyl radical ([CH3]) + C[N]C1CCSO1 | 80.0 |
| C-N | C[N]C + [CH]1CCSO1 | 80.9 |
| C-H | [CH2]N(C)C1CCSO1 + hydrogen atom ([H]) | 94.1 |
| C-H | CN(C)C1[CH]CSO1 + hydrogen atom ([H]) | 98.1 |

ClCCC#CC1CO1

| bond | radicals formed | bond dissociation enthalpy (kcal/mol) |
| --- | --- | --- |
| C-C | [CH2]Cl + [CH2]C#CC1CO1 | 76.6 |
| C-Cl | chlorine atom ([Cl]) + [CH2]CC#CC1CO1 | 85.3 |
| C-H | ClC[CH]C#CC1CO1 + hydrogen atom ([H]) | 88.9 |
| C-H | ClCCC#C[C]1CO1 + hydrogen atom ([H]) | 97.4 |
| C-H | Cl[CH]CC#CC1CO1 + hydrogen atom ([H]) | 98.6 |
| C-H | ClCCC#CC1[CH]O1 + hydrogen atom ([H]) | 103.8 |
| C-C | [CH2]CCl + [C]#CC1CO1 | 124.7 |
| C-C | [C]#CCCCl + [CH]1CO1 | 128.5 |

CC(Cl)CC(N)=O

| bond | radicals formed | bond dissociation enthalpy (kcal/mol) |
| --- | --- | --- |
| C-C | C[CH]Cl + [CH2]C(N)=O | 84.7 |
| C-Cl | C[CH]CC(N)=O + chlorine atom ([Cl]) | 85.0 |
| C-C | [CH2]C(C)Cl + N[C]=O | 86.9 |
| C-C | methyl radical ([CH3]) + NC(=O)C[CH]Cl | 89.0 |
| C-H | CC(Cl)[CH]C(N)=O + hydrogen atom ([H]) | 95.5 |
| C-H | C[C](Cl)CC(N)=O + hydrogen atom ([H]) | 96.0 |
| C-N | CC(Cl)C[C]=O + amino radical ([NH2]) | 99.2 |
| C-H | [CH2]C(Cl)CC(N)=O + hydrogen atom ([H]) | 101.8 |
| N-H | CC(Cl)CC([NH])=O + hydrogen atom ([H]) | 112.5 |

CC(C)CC(N)CO

| bond | radicals formed | bond dissociation enthalpy (kcal/mol) |
| --- | --- | --- |
| C-C | CC(C)C[CH]N + [CH2]O | 81.8 |
| C-C | [CH2]C(C)C + N[CH]CO | 83.8 |
| C-C | isopropyl radical (C[CH]C) + [CH2]C(N)CO | 87.4 |
| C-C | methyl radical ([CH3]) + C[CH]CC(N)CO | 88.0 |
| C-N | CC(C)C[CH]CO + amino radical ([NH2]) | 88.5 |
| C-H | CC(C)C[C](N)CO + hydrogen atom ([H]) | 92.6 |
| C-H | CC(C)CC(N)[CH]O + hydrogen atom ([H]) | 94.6 |
| C-H | C[C](C)CC(N)CO + hydrogen atom ([H]) | 96.7 |
| C-O | [CH2]C(N)CC(C)C + hydroxyl radical ([OH]) | 96.9 |
| C-H | CC(C)[CH]C(N)CO + hydrogen atom ([H]) | 100.3 |
| N-H | CC(C)CC([NH])CO + hydrogen atom ([H]) | 101.4 |
| C-H | [CH2]C(C)CC(N)CO + hydrogen atom ([H]) | 102.3 |
| O-H | CC(C)CC(N)C[O] + hydrogen atom ([H]) | 106.2 |

COCC=CC=C=O

| bond | radicals formed | bond dissociation enthalpy (kcal/mol) |
| --- | --- | --- |
| C-O | methoxy radical (C[O]) + [CH2]C=CC=C=O | 66.8 |
| C-H | CO[CH]C=CC=C=O + hydrogen atom ([H]) | 77.8 |
| C-O | methyl radical ([CH3]) + [O]CC=CC=C=O | 84.0 |
| C-H | COCC=C[C]=C=O + hydrogen atom ([H]) | 95.3 |
| C-H | [CH2]OCC=CC=C=O + hydrogen atom ([H]) | 96.4 |
| C-C | [CH2]OC + [CH]=CC=C=O | 98.4 |
| C-H | COCC=[C]C=C=O + hydrogen atom ([H]) | 106.0 |
| C-C | [CH]=CCOC + [CH]=C=O | 107.5 |
| C-H | COC[C]=CC=C=O + hydrogen atom ([H]) | 110.5 |

CC(C)(C)C1OC1C#N

| bond | radicals formed | bond dissociation enthalpy (kcal/mol) |
| --- | --- | --- |
| C-C | methyl radical ([CH3]) + C[C](C)C1OC1C#N | 85.0 |
| C-C | tert-butyl radical (C[C](C)C) + N#CC1[CH]O1 | 95.5 |
| C-H | CC(C)(C)C1O[C]1C#N + hydrogen atom ([H]) | 99.3 |
| C-H | [CH2]C(C)(C)C1OC1C#N + hydrogen atom ([H]) | 102.0 |
| C-H | CC(C)(C)[C]1OC1C#N + hydrogen atom ([H]) | 103.2 |
| C-C | CC(C)(C)C1[CH]O1 + [C]#N | 121.4 |

CSCC=N

| bond | radicals formed | bond dissociation enthalpy (kcal/mol) |
| --- | --- | --- |
| C-S | C[S] + [CH2]C=N | 63.5 |
| C-S | methyl radical ([CH3]) + N=CC[S] | 75.0 |
| C-C | [CH2]SC + [CH]=N | 82.3 |
| C-H | CS[CH]C=N + hydrogen atom ([H]) | 84.2 |
| N-H | CSCC=[N] + hydrogen atom ([H]) | 90.3 |
| C-H | [CH2]SCC=N + hydrogen atom ([H]) | 94.3 |
| C-H | CSC[C]=N + hydrogen atom ([H]) | 97.1 |